A relaxed molecule, calculated positions (bohr). Atoms in the order of the SMILES, hydrogens last

# FC(F)(F)OC/N=C/Oc1ccccc1

atom,x (bohr),y (bohr),z (bohr)
F1,-4.759,-7.819,-0.558
C2,-4.391,-6.654,-2.775
F3,-2.747,-8.074,-4.067
F4,-6.557,-6.634,-4.012
O5,-3.602,-4.272,-2.496
C6,-1.147,-3.996,-1.307
N7,-0.647,-1.454,-0.631
C8,-2.266,0.240,-1.047
O9,-1.894,2.685,-0.442
C10,0.413,3.306,0.674
C11,0.514,3.577,3.273
C12,2.776,4.325,4.385
C13,4.891,4.789,2.897
C14,4.748,4.508,0.287
C15,2.496,3.764,-0.842
H16,-1.099,-5.171,0.381
H17,0.282,-4.640,-2.640
H18,-4.106,-0.016,-1.906
H19,-1.153,3.207,4.389
H20,2.879,4.546,6.412
H21,6.642,5.371,3.767
H22,6.387,4.872,-0.875
H23,2.343,3.534,-2.866

Bonds of each atom but hydrogen, with their lengths:
F1: C2 2.531
C2: F1 2.531, F3 2.528, F4 2.494, O5 2.525
F3: C2 2.528
F4: C2 2.494
O5: C2 2.525, C6 2.742
C6: O5 2.742, N7 2.677, H16 2.057, H17 2.058
N7: C6 2.677, C8 2.380
C8: N7 2.380, O9 2.546, H18 2.047
O9: C8 2.546, C10 2.637
C10: O9 2.637, C11 2.615, C15 2.617
C11: C10 2.615, C12 2.629, H19 2.040
C12: C11 2.629, C13 2.627, H20 2.042
C13: C12 2.627, C14 2.629, H21 2.040
C14: C13 2.629, C15 2.627, H22 2.042
C15: C10 2.617, C14 2.627, H23 2.043